Calculated geometry (isolated molecules, Å, at the energy minimum)

30
C12H18
C 0.2439 1.5444 0.9933
H -3.0404 -1.4152 1.8611
C -0.6474 0.5612 0.2721
C 2.4749 -0.5978 -1.0505
H -0.3384 -2.4512 -1.3763
C 0.7833 0.4955 -2.4879
H -1.0959 1.0934 -0.5738
C -2.2469 -1.1550 1.1706
H 1.6289 0.6418 -3.1563
C -1.7465 -2.2293 0.2499
H 0.4006 0.4683 2.8443
C -1.7681 0.0907 1.1699
H 3.2501 -0.3402 -1.7595
C 1.2000 -0.2607 -1.2603
C 1.0380 1.0259 2.1556
H 0.3843 1.4766 -2.2259
H -0.2703 3.1850 -0.2294
C 0.1294 -0.6502 -0.2745
H 1.8209 0.3460 1.8161
H 0.9290 3.5355 1.1335
H -1.5027 -1.1490 -1.5933
H 1.5102 1.8415 2.6990
H 2.7723 -1.1406 -0.1628
H -2.5942 -2.7675 -0.1786
H 0.6209 -1.1406 0.5719
H 0.0029 -0.0372 -3.0336
C -0.8710 -1.6532 -0.8571
H -1.1812 -2.9680 0.8269
C 0.3046 2.8223 0.6126
H -2.1913 0.8278 1.8429

Structure: C=C(C)[C@@H]1C=CCC[C@H]1C(=C)C

27
C9H10ClN3O2S2
C 1.8704 1.3858 -0.7915
H 1.5014 1.4135 -1.8133
C -2.7784 -0.0035 -2.5005
C 0.6127 -2.8929 1.5063
S -1.5744 -2.3567 0.5048
Cl 2.2572 -3.0189 1.9292
O -2.1276 0.1405 -1.2297
H 0.8997 -0.1552 2.1582
H 2.8753 0.9650 -0.7805
H -3.2478 0.9325 -2.7890
C 1.5111 0.4972 1.5336
C 0.9475 0.5651 0.1053
S 1.0024 -1.1183 -0.6362
H -2.0548 -0.2920 -3.2580
H -1.0776 0.5711 0.8693
C 0.1066 -2.0902 0.5037
N 1.5621 2.8863 2.6061
C 1.5511 1.8226 2.1533
C -1.1578 1.0677 -1.2049
O -0.8688 1.7542 -2.1502
H -0.4340 2.1660 0.4546
H 2.5189 0.0843 1.5099
N -0.2996 -3.6297 2.1915
N -1.5071 -3.4457 1.7658
H -3.5207 -0.7802 -2.3587
C -0.4827 1.1218 0.1417
H 1.9149 2.4097 -0.4210

Structure: COC(=O)C[C@@](C)(CC#N)Sc1snnc1Cl

29
C11H13ClO3S
C 1.2483 1.2279 0.3397
Cl -0.7723 -4.0026 4.0879
H -0.3967 1.8534 -4.1202
C 0.2849 0.1448 -0.1583
H -1.5828 1.2186 0.1831
C 0.0716 -3.2012 1.6519
H -1.1989 -1.2000 4.0745
C -0.3755 1.1179 -3.3192
C -0.7781 -1.4828 3.1211
H -1.0156 0.2756 -3.5677
H -1.7139 -0.0887 -0.9893
H -0.7691 0.5032 2.3450
H 0.7406 -2.5347 -0.2683
C -1.0619 0.7077 -0.6298
H 0.7259 2.0654 0.8021
C -0.5329 -0.5332 2.1391
C 2.1650 1.7621 -0.7328
O -0.1351 2.9868 -1.5237
O 2.4531 1.1508 -1.7349
H 0.7700 -0.3595 -0.9959
C -0.4726 -2.8142 2.8670
H 0.6465 0.8141 -3.1088
C 0.3101 -2.2360 0.6786
H 2.6185 2.7433 -0.5262
H 0.3057 -4.2401 1.4732
H 1.9089 0.8064 1.1043
S -1.0447 1.9422 -1.9118
C 0.0138 -0.8948 0.9063
O -2.4131 2.2674 -2.1870

Structure: CS(=O)(=O)C[C@@H](CC=O)c1ccc(Cl)cc1

33
C14H18O
C 1.0315 -0.7044 0.4467
H -2.5540 2.1326 -3.7126
H 1.1202 2.2532 -1.5169
H -0.8994 -1.5726 0.0616
H -0.9995 -3.0258 2.0536
H 0.9901 2.6221 1.6128
H -0.7659 -1.4983 -2.3173
H -0.4262 0.8583 0.7463
H 0.4250 -2.7263 0.0334
H 2.2766 0.2225 -1.0425
H -1.7568 -0.6889 2.3360
C 0.2915 0.2957 -1.7987
H 1.1193 -0.1205 3.1769
C 0.0315 -1.8552 0.5624
H -0.2042 1.0372 3.1921
H -0.9851 -1.2470 3.8127
H -0.6898 3.4217 -2.7138
C 1.4434 1.6811 1.2452
C 0.5033 0.5079 1.2116
C -1.7762 0.2365 -3.0662
C 1.3810 -0.3960 -1.0237
C -0.7558 -0.4182 -2.3847
C 0.2991 1.6854 -1.9363
C -0.2749 -2.2116 2.0117
C 0.1869 0.1574 2.6763
C -0.7184 2.3452 -2.6169
H 0.6370 -2.5707 2.4976
H -2.5759 -0.3368 -3.5143
O 2.6171 1.6465 0.9605
C -0.8003 -0.9979 2.7670
C -1.7644 1.6224 -3.1793
H 1.6291 -1.3419 -1.5102
H 1.9645 -1.0135 0.9292

Structure: O=C[C@@H]1CCCC[C@H]1Cc1ccccc1

31
C9H12N4O5S
C 1.5887 -0.5196 -1.0163
C 0.8400 -0.2749 2.6505
H -2.3075 -0.8321 -0.8506
H 3.4134 0.0575 2.3766
H -3.3876 2.2883 -2.8322
C -1.4018 -0.2421 -0.9532
O -3.2818 -0.9596 1.0604
C 3.0505 -0.4568 1.4866
C -3.0575 1.2785 -2.5996
H -3.8963 0.6711 -2.2714
H 1.3678 -0.2740 3.5952
C 0.8168 -0.3404 0.2687
O -2.6218 1.9200 -0.1139
O -3.0606 0.5044 2.6462
N 3.4305 -1.8635 1.5831
H 0.9281 1.2861 -1.7812
S -1.9196 1.4460 -1.2658
H 3.2100 -2.3150 0.7029
C 1.5496 -0.3459 1.4578
O 2.2378 -1.5393 -1.1882
H 3.4706 0.0592 0.6169
H 4.4299 -1.9391 1.7181
H 2.0499 0.3775 -2.7601
C -1.1467 -0.2283 1.5832
N -0.4875 -0.2162 2.7182
O -0.7776 2.1852 -1.7434
H -2.5488 0.8399 -3.4539
C -0.5829 -0.2814 0.3049
N 1.5434 0.4934 -1.8998
N -2.6206 -0.2127 1.7787
H -0.8285 -0.5664 -1.8186

Structure: CS(=O)(=O)Cc1c([N+](=O)[O-])ncc(CN)c1C(N)=O

20
C9H8N2O
C -1.2354 -0.0602 0.0448
H -0.4974 -0.7572 -3.7958
C 2.0107 0.0175 1.8340
O -1.6489 0.0139 -2.2457
N 0.5553 0.0883 -1.5675
H 0.1318 -0.1719 4.4570
H -2.2996 -0.1159 0.2193
H -1.6775 -0.1893 2.7868
C 0.3608 -0.1203 3.4015
N 1.6935 -0.0475 3.1024
C 1.4257 0.0877 -0.5769
H 2.4730 0.1476 -0.8517
H -0.5679 1.0096 -3.7168
H -2.0124 0.0876 -4.2144
C -1.1368 0.0940 -3.5747
C 1.0635 0.0161 0.7788
C -0.3120 -0.0602 1.0975
C -0.7494 0.0147 -1.2475
H 3.0672 0.0755 1.5934
C -0.6441 -0.1299 2.4755

Structure: COc1cc2ccncc2cn1